Geometry and vibrations, calculated (gas phase, Å, at the energy minimum):

CP(C)c1ccc(Cc2ccccc2)s1, C13H15PS:

30
CP(C)c1ccc(Cc2ccccc2)s1
C 2.4837 2.8441 0.7050
P 3.3953 1.3322 1.2177
C 4.3751 1.0637 -0.3147
C 2.1052 0.0787 1.0205
C 1.7621 -0.8537 1.9656
C 0.7113 -1.7181 1.5531
C 0.2567 -1.4417 0.2935
C -0.8614 -2.1091 -0.4481
C -2.0625 -1.2124 -0.6475
C -2.6487 -0.5685 0.4430
C -3.7566 0.2498 0.2691
C -4.2924 0.4413 -1.0018
C -3.7131 -0.1924 -2.0933
C -2.6037 -1.0153 -1.9144
S 1.1173 -0.1152 -0.3861
H 1.9851 2.7218 -0.2570
H 1.7408 3.0941 1.4604
H 3.1919 3.6697 0.6345
H 5.1330 1.8444 -0.3828
H 3.7574 1.0892 -1.2128
H 4.8805 0.1012 -0.2575
H 2.2550 -0.9076 2.9253
H 0.3015 -2.5125 2.1600
H -1.1528 -2.9917 0.1254
H -0.5139 -2.4632 -1.4198
H -2.2229 -0.7016 1.4296
H -4.1992 0.7429 1.1233
H -5.1527 1.0810 -1.1378
H -4.1193 -0.0464 -3.0842
H -2.1528 -1.5046 -2.7684

Harmonic vibrations (cm^-1): 12, 16, 35, 41, 91, 124, 180, 204, 208, 216, 239, 271, 316, 338, 353, 406, 410, 472, 509, 574, 592, 628, 651, 684, 690, 711, 722, 747, 772, 810, 829, 837, 858, 886, 902, 910, 917, 942, 970, 988, 1005, 1012, 1019, 1050, 1082, 1100, 1149, 1173, 1199, 1211, 1225, 1250, 1303, 1317, 1331, 1341, 1359, 1369, 1465, 1466, 1475, 1478, 1480, 1489, 1492, 1532, 1577, 1634, 1653, 3027, 3029, 3038, 3083, 3114, 3115, 3130, 3131, 3170, 3172, 3186, 3195, 3199, 3207, 3214
Zero-point energy: 152.0 kcal/mol
Entropy at 298.15 K (vibrations below 60 cm^-1 counted as 60): 521.6 J/(mol K)
Rotational constants (GHz): 1.017, 0.240, 0.226

CP(C)c1ccc(OC(F)(F)F)s1, C7H8F3OPS:

21
CP(C)c1ccc(OC(F)(F)F)s1
C 0.7613 -0.8250 3.0212
P -0.4575 -1.5503 1.8531
C -1.8961 -0.4716 2.2319
C 0.0995 -0.8243 0.2892
C 0.3364 -1.5316 -0.8625
C 0.7591 -0.7301 -1.9570
C 0.8250 0.5812 -1.6011
O 1.2537 1.6288 -2.3914
C 0.3060 2.2026 -3.1744
F -0.2058 1.3454 -4.0525
F 0.8836 3.1877 -3.8309
F -0.7039 2.6936 -2.4630
S 0.3934 0.8613 0.0386
H 0.8176 0.2614 2.9459
H 1.7454 -1.2471 2.8263
H 0.4692 -1.0932 4.0365
H -2.2676 -0.7226 3.2254
H -2.6906 -0.6616 1.5125
H -1.6399 0.5881 2.2083
H 0.2089 -2.6027 -0.9124
H 1.0025 -1.0897 -2.9437

Harmonic vibrations (cm^-1): 11, 31, 54, 64, 115, 134, 197, 209, 225, 244, 287, 305, 356, 361, 431, 472, 519, 554, 577, 628, 648, 690, 694, 724, 745, 780, 823, 834, 888, 903, 910, 916, 970, 1007, 1078, 1212, 1228, 1237, 1248, 1306, 1319, 1333, 1348, 1464, 1467, 1476, 1479, 1487, 1587, 3028, 3031, 3116, 3116, 3132, 3133, 3213, 3239
Zero-point energy: 89.5 kcal/mol
Entropy at 298.15 K (vibrations below 60 cm^-1 counted as 60): 493.9 J/(mol K)
Rotational constants (GHz): 1.623, 0.295, 0.283

CP(C)c1ccc(S)s1, C6H9PS2:

18
CP(C)c1ccc(S)s1
C -1.9157 -0.4259 -1.5716
P -0.9461 -1.4751 -0.4147
C 0.3648 -2.0420 -1.5714
C -0.0473 -0.2018 0.5113
C -0.0281 -0.0959 1.8808
C 0.7288 1.0061 2.3562
C 1.2847 1.7348 1.3389
S 2.3585 3.1136 1.5016
S 0.8969 1.0578 -0.1954
H -1.2862 0.2715 -2.1249
H -2.6610 0.1359 -1.0112
H -2.4352 -1.0727 -2.2787
H 0.8114 -1.2190 -2.1303
H 1.1441 -2.5555 -1.0110
H -0.0741 -2.7500 -2.2746
H -0.5514 -0.7935 2.5181
H 0.8598 1.2638 3.3958
H 1.4960 4.0479 1.0811

Harmonic vibrations (cm^-1): 22, 76, 118, 133, 170, 207, 209, 232, 264, 317, 321, 366, 495, 508, 580, 664, 690, 723, 747, 822, 833, 888, 909, 911, 954, 970, 999, 1038, 1094, 1230, 1318, 1321, 1333, 1458, 1464, 1467, 1476, 1480, 1549, 2683, 3028, 3030, 3116, 3116, 3130, 3132, 3209, 3227
Zero-point energy: 83.0 kcal/mol
Entropy at 298.15 K (vibrations below 60 cm^-1 counted as 60): 438.1 J/(mol K)
Rotational constants (GHz): 2.510, 0.529, 0.494

CS(=O)(=O)c1ccc(-c2ccc(Cl)cc2)s1, C11H9ClO2S2:

25
CS(=O)(=O)c1ccc(-c2ccc(Cl)cc2)s1
C 2.7646 -2.7501 2.2267
S 1.5946 -3.3909 1.0695
O 0.4987 -3.9308 1.8158
O 2.3075 -4.1849 0.1162
C 1.0214 -1.9699 0.2338
C 1.4924 -1.4918 -0.9598
C 0.8229 -0.3104 -1.3549
C -0.1398 0.0884 -0.4561
C -1.0258 1.2528 -0.5415
C -2.2831 1.2541 0.0686
C -3.1142 2.3626 -0.0126
C -2.6885 3.4799 -0.7183
Cl -3.7170 4.8652 -0.8223
C -1.4453 3.5025 -1.3375
C -0.6188 2.3926 -1.2413
S -0.2312 -0.9946 0.8794
H 3.5605 -2.2477 1.6847
H 3.1513 -3.6100 2.7696
H 2.2532 -2.0710 2.9031
H 2.2643 -1.9936 -1.5225
H 1.0126 0.2086 -2.2820
H -2.6257 0.3756 0.5991
H -4.0858 2.3604 0.4580
H -1.1283 4.3829 -1.8763
H 0.3598 2.4201 -1.6993

Harmonic vibrations (cm^-1): 31, 36, 53, 66, 94, 144, 178, 196, 219, 258, 287, 315, 346, 360, 382, 412, 428, 476, 503, 513, 553, 573, 598, 639, 677, 724, 749, 764, 780, 826, 839, 849, 920, 964, 969, 979, 980, 982, 1034, 1041, 1109, 1123, 1127, 1186, 1202, 1230, 1269, 1298, 1328, 1354, 1359, 1386, 1434, 1459, 1462, 1477, 1530, 1571, 1612, 1645, 3060, 3165, 3176, 3183, 3193, 3214, 3216, 3216, 3233
Zero-point energy: 110.9 kcal/mol
Entropy at 298.15 K (vibrations below 60 cm^-1 counted as 60): 516.9 J/(mol K)
Rotational constants (GHz): 1.605, 0.139, 0.133

CS(=O)(=O)c1ccc(-c2ccc(N)cc2)s1, C11H11NO2S2:

27
CS(=O)(=O)c1ccc(-c2ccc(N)cc2)s1
C -4.2513 -2.1319 1.2954
S -4.2783 -0.6721 0.3006
O -4.5834 0.4316 1.1608
O -5.0722 -0.9508 -0.8575
C -2.6268 -0.4993 -0.2261
C -2.0970 -0.9811 -1.3936
C -0.7180 -0.6903 -1.5071
C -0.2213 0.0023 -0.4256
C 1.1492 0.4659 -0.2027
C 2.2279 -0.2318 -0.7543
C 3.5312 0.1932 -0.5580
C 3.8000 1.3339 0.2034
N 5.1115 1.7261 0.4530
C 2.7270 2.0317 0.7627
C 1.4248 1.6039 0.5598
S -1.4559 0.3020 0.7376
H -3.9484 -2.9724 0.6783
H -5.2683 -2.2667 1.6577
H -3.5668 -1.9816 2.1257
H -2.6925 -1.4933 -2.1337
H -0.1154 -0.9472 -2.3648
H 2.0453 -1.1303 -1.3277
H 4.3512 -0.3700 -0.9837
H 5.7784 1.4408 -0.2437
H 5.2230 2.6934 0.7044
H 2.9161 2.9173 1.3555
H 0.6099 2.1767 0.9834

Harmonic vibrations (cm^-1): 32, 39, 57, 70, 103, 149, 191, 210, 221, 274, 298, 309, 336, 369, 374, 399, 414, 439, 482, 517, 542, 564, 586, 600, 620, 648, 689, 735, 763, 779, 823, 828, 837, 848, 918, 956, 968, 972, 978, 980, 1032, 1041, 1090, 1111, 1148, 1185, 1203, 1230, 1270, 1315, 1316, 1353, 1359, 1363, 1383, 1460, 1462, 1468, 1478, 1547, 1580, 1625, 1656, 1674, 3060, 3165, 3172, 3174, 3177, 3187, 3194, 3215, 3231, 3574, 3679
Zero-point energy: 127.4 kcal/mol
Entropy at 298.15 K (vibrations below 60 cm^-1 counted as 60): 515.7 J/(mol K)
Rotational constants (GHz): 1.626, 0.176, 0.166

CS(=O)(=O)c1ccc(-c2ccco2)s1, C9H8O3S2:

22
CS(=O)(=O)c1ccc(-c2ccco2)s1
C 0.2880 -1.9236 3.4933
S 1.6682 -1.1621 2.6968
O 2.2460 -0.2317 3.6177
O 2.4507 -2.2028 2.1008
C 0.9480 -0.2364 1.4068
C 0.6043 1.0881 1.4538
C 0.0238 1.5285 0.2417
C -0.0633 0.5246 -0.6951
C -0.5973 0.6147 -2.0327
C -0.8141 -0.3023 -3.0167
C -1.3774 0.4167 -4.1148
C -1.4603 1.7088 -3.7149
O -0.9893 1.8514 -2.4473
S 0.5852 -0.9564 -0.1089
H -0.2239 -2.5622 2.7789
H -0.3694 -1.1506 3.8796
H 0.7045 -2.5165 4.3051
H 0.7817 1.7023 2.3230
H -0.3146 2.5343 0.0503
H -0.6015 -1.3558 -2.9616
H -1.6786 0.0237 -5.0689
H -1.8108 2.6072 -4.1869

Harmonic vibrations (cm^-1): 32, 46, 59, 82, 129, 164, 217, 231, 245, 312, 344, 380, 398, 448, 480, 542, 564, 583, 602, 677, 681, 750, 764, 780, 817, 835, 883, 895, 903, 921, 971, 978, 1004, 1034, 1050, 1105, 1109, 1185, 1192, 1231, 1262, 1298, 1346, 1354, 1385, 1424, 1459, 1462, 1470, 1526, 1562, 1643, 3060, 3165, 3178, 3227, 3239, 3256, 3271, 3297
Zero-point energy: 97.9 kcal/mol
Entropy at 298.15 K (vibrations below 60 cm^-1 counted as 60): 477.1 J/(mol K)
Rotational constants (GHz): 1.911, 0.263, 0.244